Calculated geometry (isolated molecules, Å, at the energy minimum)

16
C4H6ClNO4
H -2.6922 -0.8265 1.1490
C -2.3622 0.1938 1.3031
C 1.5463 0.3234 -0.9926
N 1.0908 -0.2581 -2.1144
O 1.6729 0.3767 1.3936
H 2.1393 1.1207 0.9803
C -0.3559 -0.5248 0.3855
Cl -3.0901 1.1900 0.0299
H -2.6686 0.5987 2.2575
H 0.3674 -0.9547 -2.0530
O -0.9345 -1.3077 -0.3260
C 1.1521 -0.3503 0.3388
O -0.9558 0.2821 1.2700
H 1.5560 -1.3674 0.3198
O 2.2674 1.3019 -0.9524
H 1.2671 0.2021 -2.9888

Structure: NC(=O)[C@@H](O)C(=O)OCCl

18
C5H7NO5
C -1.3514 -2.0301 0.4310
H 0.1858 2.5822 -0.1467
H 2.5656 1.5992 0.7722
C 0.5018 0.6340 0.6772
O -1.7395 -3.0540 0.9582
O 0.3810 0.4635 -2.1632
H 1.7765 1.9195 -2.2345
C -1.2986 -0.7637 1.2674
C 1.0291 1.3477 -1.6630
O -0.7964 0.3768 0.5493
H -1.0034 -2.7509 -1.4186
O 1.2803 0.0445 1.3803
N -0.9728 -1.9207 -0.8557
O 2.1796 2.2786 0.2040
H -2.3103 -0.5080 1.5649
C 0.9348 1.7879 -0.2028
H -0.6885 -0.9559 2.1445
H -0.6735 -1.0504 -1.2643

Structure: NC(=O)COC(=O)[C@@H](O)C=O

18
C4H6N2O6
O -1.1028 1.7302 1.0479
H -0.7663 -0.3361 1.6090
H 2.0112 -1.8934 0.7098
H 0.9959 -2.0668 -0.7419
C 0.4949 0.3295 -0.9138
C 0.3500 1.8454 -0.7990
C -0.0574 -2.2153 1.1058
H 1.0572 2.2798 -0.1009
C 1.0603 -1.6391 0.2536
H 0.0033 1.8591 -2.6563
O 0.1493 -0.2474 -1.9086
O 0.4062 2.4511 -2.0071
O -0.1353 -3.4214 1.2187
O 1.0160 -0.2007 0.1849
O -1.9261 2.4940 -0.8125
H -1.6337 -1.6940 2.2554
N -1.0314 2.0556 -0.1310
N -0.8914 -1.3304 1.6860

Structure: NC(=O)COC(=O)[C@@H](O)[N+](=O)[O-]

21
C5H10N2O4
C -0.5377 0.7440 -0.7053
H 0.4057 2.5352 1.7584
H 2.0329 -0.3013 -0.8712
N -0.2430 -0.4992 2.2119
O -0.7316 -0.5573 -2.6866
H -0.0973 -2.2983 -0.9706
N 0.6337 -1.8000 -0.4763
C -0.2992 1.8041 1.3769
H 0.0475 -0.8401 1.3021
C 0.1965 0.1250 -1.8796
O -1.7394 0.7546 -0.6193
H 1.6967 -1.3203 -2.2811
O -1.0165 1.1821 3.5267
C -0.5599 0.7835 2.4715
H 1.3096 -2.4932 -0.1835
H -1.6076 -0.2823 -2.3873
H 0.6767 0.9325 -2.4417
O 0.3020 1.2587 0.1946
H -1.2416 2.2871 1.1350
H -0.4829 -1.1650 2.9245
C 1.2554 -0.8498 -1.3991

Structure: NC[C@@H](O)C(=O)OCC(N)=O